**Calculated reaction thermochemistry (isolated molecules, 298.15 K, from a machine-learned potential, ±3 kJ/mol)**

| reaction | type | ΔH (kJ/mol) | Gibbs energy of reaction (kJ/mol) |
| --- | --- | --- | --- |
| Fc1cocn1 + ClCl (chlorine) = Fc1coc(Cl)n1 + Cl (hydrogen chloride) | chlorination of the aromatic ring | -105 | -103 |
| Fc1nc(C2CC2)co1 + ClCl (chlorine) = Fc1nc(C2(Cl)CC2)co1 + Cl (hydrogen chloride) | chlorination of a saturated carbon | -131 | -127 |
| N#Cc1coc(CN)n1 + O (water) = NCc1nc(C(N)=O)co1 | addition of water to the C≡N bond | -97 | -50 |
| N#Cc1coc(F)n1 + O[N+](=O)[O-] (nitric acid) = N#Cc1nc(F)oc1[N+](=O)[O-] + O (water) | nitration of the aromatic ring with nitric acid | -68 | -64 |
| N#Cc1coc(N)n1 + O[N+](=O)[O-] (nitric acid) = N#Cc1nc(N)oc1[N+](=O)[O-] + O (water) | nitration of the aromatic ring with nitric acid | -82 | -77 |
| N#Cc1coc(O)n1 + O[N+](=O)[O-] (nitric acid) = N#Cc1nc(O)oc1[N+](=O)[O-] + O (water) | nitration of the aromatic ring with nitric acid | -75 | -70 |
| N#Cc1nc(Br)co1 + ClCl (chlorine) = N#Cc1nc(Br)c(Cl)o1 + Cl (hydrogen chloride) | chlorination of the aromatic ring | -101 | -99 |
| N#Cc1nc(Cl)co1 + O[N+](=O)[O-] (nitric acid) = N#Cc1nc(Cl)c([N+](=O)[O-])o1 + O (water) | nitration of the aromatic ring with nitric acid | -71 | -66 |
| N#Cc1nc(F)co1 + O[N+](=O)[O-] (nitric acid) = N#Cc1nc(F)c([N+](=O)[O-])o1 + O (water) | nitration of the aromatic ring with nitric acid | -70 | -65 |
| N#Cc1nc(O)co1 + O[N+](=O)[O-] (nitric acid) = N#Cc1nc(O)c([N+](=O)[O-])o1 + O (water) | nitration of the aromatic ring with nitric acid | -96 | -88 |
| NC(=O)c1coc(F)n1 + O[N+](=O)[O-] (nitric acid) = NC(=O)c1nc(F)oc1[N+](=O)[O-] + O (water) | nitration of the aromatic ring with nitric acid | -58 | -51 |